**Computed vibrations (gas phase, harmonic)**

CP(C)CS(=O)(=O)c1ccc2ccc(Br)nc2c1C(N)=O, C13H14BrN2O3PS

Frequencies (harmonic, cm-1): 21, 40, 41, 53, 63, 94, 102, 119, 129, 148, 172, 197, 208, 209, 220, 225, 241, 256, 277, 288, 305, 313, 324, 339, 390, 407, 446, 466, 495, 523, 547, 578, 599, 603, 622, 646, 687, 694, 716, 726, 740, 764, 784, 794, 809, 822, 838, 865, 870, 902, 926, 948, 973, 987, 996, 1030, 1109, 1117, 1120, 1156, 1164, 1179, 1186, 1217, 1234, 1300, 1318, 1333, 1336, 1365, 1392, 1408, 1419, 1453, 1468, 1470, 1474, 1477, 1484, 1523, 1598, 1631, 1633, 1646, 1749, 3026, 3029, 3033, 3110, 3116, 3117, 3131, 3140, 3187, 3188, 3223, 3228, 3600, 3738
Zero-point energy: 160.7 kcal/mol
Entropy at 298.15 K (vibrations below 60 cm^-1 counted as 60): 642.4 J/(mol K)
Rotational constants (GHz): 0.433, 0.107, 0.104

CP(C)CS(=O)(=O)c1sncc1C(=O)O, C7H10NO4PS2

Frequencies (harmonic, cm-1): 24, 39, 49, 64, 119, 136, 142, 168, 188, 192, 210, 213, 233, 256, 286, 319, 327, 354, 402, 482, 524, 552, 561, 583, 651, 672, 686, 722, 734, 738, 781, 789, 795, 825, 839, 900, 925, 941, 964, 974, 1077, 1110, 1175, 1188, 1211, 1229, 1320, 1323, 1334, 1380, 1396, 1414, 1424, 1467, 1469, 1477, 1483, 1567, 1800, 3028, 3031, 3040, 3118, 3118, 3130, 3131, 3144, 3224, 3772
Zero-point energy: 110.0 kcal/mol
Entropy at 298.15 K (vibrations below 60 cm^-1 counted as 60): 541.8 J/(mol K)
Rotational constants (GHz): 0.585, 0.363, 0.317

CP(C)CS[C@H]1CC[C@H]1F, C7H14FPS

Frequencies (harmonic, cm-1): 35, 50, 70, 131, 135, 179, 191, 199, 211, 246, 278, 297, 357, 397, 551, 630, 660, 693, 709, 729, 761, 764, 796, 831, 889, 912, 926, 934, 965, 978, 1012, 1071, 1113, 1136, 1154, 1193, 1200, 1239, 1260, 1268, 1281, 1314, 1322, 1328, 1392, 1434, 1467, 1468, 1476, 1482, 1483, 1503, 3022, 3025, 3036, 3072, 3081, 3090, 3106, 3112, 3113, 3114, 3127, 3132, 3138, 3157
Zero-point energy: 125.0 kcal/mol
Entropy at 298.15 K (vibrations below 60 cm^-1 counted as 60): 466.0 J/(mol K)
Rotational constants (GHz): 1.898, 0.528, 0.470

CP(C)CSc1ccccc1S(C)(=O)=O, C10H15O2PS2

Frequencies (harmonic, cm-1): 36, 44, 61, 74, 105, 131, 149, 173, 187, 193, 200, 215, 251, 255, 263, 279, 313, 331, 346, 420, 442, 468, 510, 542, 553, 657, 665, 699, 723, 738, 745, 752, 766, 776, 796, 834, 905, 912, 922, 970, 977, 979, 989, 1014, 1054, 1064, 1131, 1143, 1149, 1179, 1185, 1209, 1274, 1304, 1320, 1334, 1345, 1364, 1433, 1453, 1461, 1465, 1466, 1471, 1477, 1478, 1482, 1607, 1623, 3029, 3033, 3055, 3059, 3116, 3118, 3125, 3128, 3136, 3164, 3182, 3188, 3199, 3208, 3218
Zero-point energy: 146.9 kcal/mol
Entropy at 298.15 K (vibrations below 60 cm^-1 counted as 60): 552.9 J/(mol K)
Rotational constants (GHz): 0.676, 0.323, 0.245

CP(C)CSc1cnncn1, C6H10N3PS

Frequencies (harmonic, cm-1): 42, 58, 64, 151, 164, 188, 213, 224, 252, 259, 310, 367, 391, 448, 493, 632, 664, 695, 713, 737, 761, 787, 789, 835, 902, 913, 916, 972, 972, 985, 1057, 1165, 1174, 1202, 1219, 1274, 1315, 1330, 1335, 1407, 1456, 1461, 1471, 1476, 1482, 1539, 1577, 3027, 3028, 3065, 3114, 3117, 3126, 3131, 3137, 3188, 3202
Zero-point energy: 100.0 kcal/mol
Entropy at 298.15 K (vibrations below 60 cm^-1 counted as 60): 457.1 J/(mol K)
Rotational constants (GHz): 1.856, 0.485, 0.440

CP(C)C[Si](C)(C)[C@](F)(OC#N)[C@H](F)C(F)(F)c1nnns1, C10H15F4N4OPSSi

Frequencies (harmonic, cm-1): 30, 32, 39, 45, 47, 66, 79, 99, 109, 121, 128, 138, 147, 151, 161, 176, 187, 193, 202, 214, 219, 238, 248, 257, 265, 282, 292, 304, 325, 345, 354, 361, 395, 458, 509, 524, 564, 599, 609, 642, 658, 666, 677, 681, 705, 709, 732, 736, 752, 771, 775, 796, 805, 835, 840, 874, 888, 922, 926, 968, 984, 1025, 1047, 1074, 1089, 1108, 1125, 1134, 1159, 1176, 1218, 1263, 1300, 1302, 1310, 1319, 1332, 1387, 1393, 1414, 1454, 1463, 1465, 1468, 1469, 1474, 1476, 1487, 1487, 2307, 2995, 3024, 3026, 3033, 3036, 3073, 3079, 3111, 3114, 3114, 3120, 3129, 3132, 3145, 3149
Zero-point energy: 159.9 kcal/mol
Entropy at 298.15 K (vibrations below 60 cm^-1 counted as 60): 718.9 J/(mol K)
Rotational constants (GHz): 0.365, 0.177, 0.152